Geometry (calculated, gas phase, Å, at the energy minimum)

25
C6H12BNO3SSi
S 0.81 2.41 1.29
O 2.46 -0.89 0.27
C 2.03 0.35 0.65
B -0.14 -0.84 -2.10
H 4.03 1.19 1.10
O 1.22 -1.05 -2.25
N 2.45 2.49 1.45
C -1.31 -0.92 2.17
H -0.52 -1.62 2.44
C 0.73 0.80 0.73
H -0.41 0.19 -3.77
H -2.02 1.60 -0.88
H -3.19 0.73 0.11
C 2.96 1.34 1.07
H -0.25 -2.24 -0.42
Si -0.91 -0.09 0.55
H -1.39 -0.18 2.97
C -2.20 1.18 0.11
H -1.84 -1.70 -1.00
H -2.22 2.00 0.84
O -0.89 -0.15 -3.01
C -0.81 -1.38 -0.81
H 1.63 -0.64 -3.01
H -2.25 -1.46 2.10
H 2.05 -1.11 -0.58

Structure: C[Si](C)(CB(O)O)c1sncc1O

41
C12H17N5O6Si
N 2.09 -2.26 1.72
H 0.28 3.49 -2.59
H -3.63 1.81 -2.29
H -1.36 3.71 -3.22
C -0.89 0.42 -3.20
O -2.42 -2.86 -0.18
H -0.77 -0.53 2.99
C -1.38 -2.78 -0.79
Si -1.25 1.69 -1.84
H -1.01 4.12 -1.54
C -1.16 -1.85 -1.86
H -3.31 2.23 -0.60
H 2.08 -3.15 1.24
H -1.96 -1.46 2.02
H 1.34 -3.09 3.45
H 1.85 -1.55 1.04
N 2.58 1.00 2.69
C -0.91 -1.24 2.18
C 1.13 -2.25 2.79
N -0.29 1.19 -0.40
N 1.55 1.15 1.92
C 3.30 0.83 0.59
H -0.50 -3.95 0.34
C -0.92 0.58 0.71
H 1.21 -1.32 3.34
H 4.00 0.70 -0.22
O -0.24 -2.42 2.38
O -0.30 -3.52 -0.50
O -1.86 1.06 1.29
H 4.54 0.63 2.30
H -1.62 0.54 -4.00
C 1.95 1.05 0.62
C -0.78 3.41 -2.34
C 1.08 1.21 -0.56
C -3.04 1.55 -1.41
H -3.30 0.54 -1.10
H 0.11 0.56 -3.61
O 1.57 1.43 -1.65
C -1.02 -0.87 -2.56
O -0.39 -0.61 0.97
N 3.65 0.81 1.89

Structure: C[Si](C)(CC#CC(=O)O)N(C(=O)OCOCN)C(=O)c1c[nH]nn1